Calculated conformers of O=P(O)(O)Cc1ccc(F)cc1 (isolated molecules, atoms numbered as in the SMILES, hydrogens last, ±0.004 eV)

{"conformer": "1", "shape": "O1-P2-O3-H13 32°; O1-P2-O4-H14 20°; O1-P2-C5-C6 -63°; P2-C5-C6-C7 70°", "delta_e_ev": 0.000}
{"conformer": "2", "shape": "O1-P2-O3-H13 -11°; O1-P2-O4-H14 17°; O1-P2-C5-C6 -180°; P2-C5-C6-C7 89°", "delta_e_ev": 0.048}
{"conformer": "3", "shape": "O1-P2-O3-H13 175°; O1-P2-O4-H14 -21°; O1-P2-C5-C6 174°; P2-C5-C6-C7 85°", "delta_e_ev": 0.066}